Weakest bonds of unstable molecules, computed (isolated molecules, 298.15 K, ±2 kJ/mol):

molecule,weakest bond,bond dissociation enthalpy (kJ/mol)
COOc1ccccn1,O-O,94